Enthalpies of homolysis, calculated (isolated molecules, 298.15 K, ±0.6 kcal/mol)

CC(C)(C)CC(O)C(=O)NCF:

bond,radicals formed,enthalpy of homolysis (kcal/mol)
C-C,[CH2]C(C)(C)C + O=C([CH]O)NCF,75.0
C-H,CC(C)(C)C[C](O)C(=O)NCF + [H],81.0
C-C,[CH3] + C[C](C)CC(O)C(=O)NCF,84.8
C-C,CC(C)(C)C[CH]O + O=[C]NCF,85.3
C-C,C[C](C)C + [CH2]C(O)C(=O)NCF,86.2
C-O,CC(C)(C)C[CH]C(=O)NCF + [OH],90.0
C-N,CC(C)(C)CC(O)[C]=O + [NH]CF,97.7
C-H,CC(C)(C)CC(O)C(=O)N[CH]F + [H],98.6
C-H,CC(C)(C)[CH]C(O)C(=O)NCF + [H],99.1
C-H,[CH2]C(C)(C)CC(O)C(=O)NCF + [H],99.8
C-N,CC(C)(C)CC(O)C([NH])=O + [CH2]F,101.9
O-H,CC(C)(C)CC([O])C(=O)NCF + [H],104.5
C-F,[CH2]NC(=O)C(O)CC(C)(C)C + [F],108.8
N-H,CC(C)(C)CC(O)C(=O)[N]CF + [H],109.9

CC(C)(C)CC(S)C(=O)NCCc1ccccc1:

bond,radicals formed,enthalpy of homolysis (kcal/mol)
C-S,CC(C)(C)C[CH]C(=O)NCCc1ccccc1 + [SH],67.1
C-C,[CH2]NC(=O)C(S)CC(C)(C)C + [CH2]c1ccccc1,73.2
C-C,[CH2]C(C)(C)C + O=C([CH]S)NCCc1ccccc1,79.3
C-C,CC(C)(C)C[CH]S + O=[C]NCCc1ccccc1,81.4
C-H,CC(C)(C)C[C](S)C(=O)NCCc1ccccc1 + [H],82.9
C-C,C[C](C)C + [CH2]C(S)C(=O)NCCc1ccccc1,84.9
C-C,[CH3] + C[C](C)CC(S)C(=O)NCCc1ccccc1,85.5
S-H,CC(C)(C)CC([S])C(=O)NCCc1ccccc1 + [H],88.0
C-H,CC(C)(C)CC(S)C(=O)NC[CH]c1ccccc1 + [H],91.8
C-H,CC(C)(C)CC(S)C(=O)N[CH]Cc1ccccc1 + [H],93.7
C-H,CC(C)(C)[CH]C(S)C(=O)NCCc1ccccc1 + [H],97.9
C-N,CC(C)(C)CC(S)C([NH])=O + [CH2]Cc1ccccc1,98.9
C-N,CC(C)(C)CC(S)[C]=O + [NH]CCc1ccccc1,99.8
C-H,[CH2]C(C)(C)CC(S)C(=O)NCCc1ccccc1 + [H],102.2
C-C,[CH2]CNC(=O)C(S)CC(C)(C)C + [c]1ccccc1,105.0
N-H,CC(C)(C)CC(S)C(=O)[N]CCc1ccccc1 + [H],107.4
C-H,CC(C)(C)CC(S)C(=O)NCCc1[c]cccc1 + [H],112.1
C-H,CC(C)(C)CC(S)C(=O)NCCc1c[c]ccc1 + [H],112.5
C-H,CC(C)(C)CC(S)C(=O)NCCc1cc[c]cc1 + [H],113.0

CC(C)(C)CNC(=O)C(C=O)CC=O:

bond,radicals formed,enthalpy of homolysis (kcal/mol)
C-C,CC(C)(C)CNC(=O)[CH]C=O + [CH2]C=O,73.9
C-C,CC(C)(C)CNC(=O)[CH]CC=O + [CH]=O,79.0
C-C,CC(C)(C)CN[C]=O + O=C[CH]CC=O,80.3
C-C,C[C](C)C + [CH2]NC(=O)C(C=O)CC=O,82.0
C-C,[CH2]C(C=O)C(=O)NCC(C)(C)C + [CH]=O,86.7
C-H,CC(C)(C)CNC(=O)[C](C=O)CC=O + [H],87.3
C-C,[CH3] + C[C](C)CNC(=O)C(C=O)CC=O,88.7
C-H,CC(C)(C)CNC(=O)C([CH]C=O)C=O + [H],91.1
C-H,CC(C)(C)CNC(=O)C(C=O)C[C]=O + [H],91.2
C-H,CC(C)(C)CNC(=O)C([C]=O)CC=O + [H],91.8
C-H,CC(C)(C)[CH]NC(=O)C(C=O)CC=O + [H],94.6
C-N,[CH2]C(C)(C)C + [NH]C(=O)C(C=O)CC=O,99.9
C-N,CC(C)(C)C[NH] + O=[C]C(C=O)CC=O,100.4
C-H,[CH2]C(C)(C)CNC(=O)C(C=O)CC=O + [H],102.5
N-H,CC(C)(C)C[N]C(=O)C(C=O)CC=O + [H],109.7

CC(C)(C)CNC(=O)C(CC(C)(C)C)C(F)(F)F:

bond,radicals formed,enthalpy of homolysis (kcal/mol)
C-C,C[C](C)C + [CH2]NC(=O)C(CC(C)(C)C)C(F)(F)F,82.4
C-C,CC(C)(C)CN[C]=O + CC(C)(C)C[CH]C(F)(F)F,85.5
C-C,C[C](C)CC(C(=O)NCC(C)(C)C)C(F)(F)F + [CH3],85.8
C-C,[CH2]C(C(=O)NCC(C)(C)C)C(F)(F)F + C[C](C)C,87.2
C-C,[CH3] + C[C](C)CNC(=O)C(CC(C)(C)C)C(F)(F)F,88.5
C-C,CC(C)(C)CNC(=O)[CH]C(F)(F)F + [CH2]C(C)(C)C,89.0
C-C,CC(C)(C)C[CH]C(=O)NCC(C)(C)C + F[C](F)F,91.1
C-H,CC(C)(C)CNC(=O)[C](CC(C)(C)C)C(F)(F)F + [H],94.8
C-H,CC(C)(C)[CH]NC(=O)C(CC(C)(C)C)C(F)(F)F + [H],95.0
C-H,CC(C)(C)[CH]C(C(=O)NCC(C)(C)C)C(F)(F)F + [H],98.8
C-N,[CH2]C(C)(C)C + CC(C)(C)CC(C([NH])=O)C(F)(F)F,99.2
C-N,CC(C)(C)C[NH] + CC(C)(C)CC([C]=O)C(F)(F)F,99.6
C-H,[CH2]C(C)(C)CC(C(=O)NCC(C)(C)C)C(F)(F)F + [H],101.9
C-H,[CH2]C(C)(C)CNC(=O)C(CC(C)(C)C)C(F)(F)F + [H],102.6
N-H,CC(C)(C)C[N]C(=O)C(CC(C)(C)C)C(F)(F)F + [H],108.3
C-F,CC(C)(C)CNC(=O)C(CC(C)(C)C)[C](F)F + [F],127.0

CC(C)(C)CNC(=O)C(O)CCO:

bond,radicals formed,enthalpy of homolysis (kcal/mol)
C-C,CC(C)(C)CNC(=O)[CH]O + [CH2]CO,80.1
C-C,C[C](C)C + [CH2]NC(=O)C(O)CCO,81.5
C-C,CC(C)(C)CN[C]=O + O[CH]CCO,86.4
C-H,CC(C)(C)CNC(=O)[C](O)CCO + [H],86.7
C-C,[CH3] + C[C](C)CNC(=O)C(O)CCO,88.5
C-C,[CH2]C(O)C(=O)NCC(C)(C)C + [CH2]O,90.9
C-H,CC(C)(C)CNC(=O)C(O)C[CH]O + [H],94.2
C-H,CC(C)(C)[CH]NC(=O)C(O)CCO + [H],94.5
C-O,CC(C)(C)CNC(=O)[CH]CCO + [OH],94.7
C-O,[CH2]CC(O)C(=O)NCC(C)(C)C + [OH],96.8
C-N,[CH2]C(C)(C)C + [NH]C(=O)C(O)CCO,99.5
C-H,CC(C)(C)CNC(=O)C(O)[CH]CO + [H],101.2
C-N,CC(C)(C)C[NH] + O=[C]C(O)CCO,101.8
C-H,[CH2]C(C)(C)CNC(=O)C(O)CCO + [H],102.2
O-H,CC(C)(C)CNC(=O)C(O)CC[O] + [H],105.4
O-H,CC(C)(C)CNC(=O)C([O])CCO + [H],107.0
N-H,CC(C)(C)C[N]C(=O)C(O)CCO + [H],109.2

CC(C)C(CF)C(=O)NCc1ccccc1:

bond,radicals formed,enthalpy of homolysis (kcal/mol)
C-C,C[CH]C + O=C([CH]CF)NCc1ccccc1,83.5
C-H,CC(C)C(CF)C(=O)N[CH]c1ccccc1 + [H],83.5
C-C,CC(C)[CH]C(=O)NCc1ccccc1 + [CH2]F,85.7
C-N,CC(C)C(CF)C([NH])=O + [CH2]c1ccccc1,86.1
C-C,CC(C)[CH]CF + O=[C]NCc1ccccc1,87.8
C-C,[CH3] + C[CH]C(CF)C(=O)NCc1ccccc1,88.1
C-H,CC(C)[C](CF)C(=O)NCc1ccccc1 + [H],94.9
C-C,[CH2]NC(=O)C(CF)C(C)C + [c]1ccccc1,96.4
C-H,C[C](C)C(CF)C(=O)NCc1ccccc1 + [H],96.6
C-N,CC(C)C([C]=O)CF + [NH]Cc1ccccc1,98.8
C-H,CC(C)C([CH]F)C(=O)NCc1ccccc1 + [H],99.3
C-H,[CH2]C(C)C(CF)C(=O)NCc1ccccc1 + [H],101.9
N-H,CC(C)C(CF)C(=O)[N]Cc1ccccc1 + [H],108.5
C-H,CC(C)C(CF)C(=O)NCc1[c]cccc1 + [H],112.4
C-F,[CH2]C(C(=O)NCc1ccccc1)C(C)C + [F],112.5
C-H,CC(C)C(CF)C(=O)NCc1c[c]ccc1 + [H],112.5
C-H,CC(C)C(CF)C(=O)NCc1cc[c]cc1 + [H],112.8